Computed positions (Å) and forces (kJ/mol/Å, ±0.9), a distorted molecule. Atoms in the order of the SMILES, hydrogens last

CC(C)(C)NC(=O)NN:

Energy above the relaxed shape: 27.7 kJ/mol

Positions:
C1 1.738 -0.804 0.933
C2 0.243 -0.551 0.786
C3 -0.286 0.163 2.027
C4 -0.381 -1.893 0.595
N5 0.092 0.301 -0.395
C6 -1.087 0.776 -0.851
O7 -2.189 0.508 -0.398
N8 -0.982 1.679 -1.910
N9 0.221 1.734 -2.637
H10 1.923 -1.445 1.794
H11 2.276 0.132 1.083
H12 2.134 -1.299 0.046
H13 0.253 1.098 2.183
H14 -1.345 0.381 1.916
H15 -0.146 -0.468 2.906
H16 -0.090 -2.394 -0.292
H17 -1.551 -1.702 0.433
H18 -0.349 -2.513 1.454
H19 0.910 0.629 -0.880
H20 -1.849 1.750 -2.420
H21 0.153 1.199 -3.495
H22 0.418 2.697 -2.866

Forces:
C1 27.5 34.3 5.8
C2 96.7 30.6 18.1
C3 -5.1 -11.1 -1.8
C4 -452.7 103.6 -63.0
N5 -6.3 -13.0 1.5
C6 -9.3 -2.1 2.1
O7 5.4 1.9 -2.2
N8 -2.9 1.1 -0.5
N9 0.4 -2.0 -3.1
H10 -1.7 1.4 -1.2
H11 8.1 0.9 0.9
H12 -1.8 0.7 1.3
H13 0.4 -1.4 -2.2
H14 -1.3 -0.4 -0.7
H15 0.0 0.6 -0.4
H16 68.9 -46.8 -66.0
H17 222.3 -42.0 30.8
H18 46.7 -56.1 76.3
H19 1.8 -1.1 0.1
H20 2.5 -0.2 1.9
H21 0.5 2.0 2.2
H22 -0.1 -0.6 0.0